**Boat cut from silicon carbide, C6H22Si6, heated, 1.5 ps at each temperature, computed**

| temperature (K) | bonds left from before heating | pieces | outcome |
| --- | --- | --- | --- |
| 300 | 100% | 1 | holds its shape |
| 700 | 100% | 1 | holds its shape |
| 1100 | 100% | 1 | holds its shape |
| 1600 | 100% | 1 | bends but holds |
| 2200 | 100% | 1 | bends but holds |